# Computed geometry (gas phase, Å, at the energy minimum)

## CP(C)C(=O)C(=O)[Si](C)(C)C, C7H15O2PSi

26
CP(C)C(=O)C(=O)[Si](C)(C)C C7H15O2PSi
C -2.01 2.33 -1.19
P -1.91 2.10 0.63
C -3.51 1.26 0.96
C -0.84 0.59 0.70
O -1.14 -0.42 1.31
C 0.56 0.65 0.06
O 0.95 1.73 -0.37
Si 1.62 -0.96 -0.01
C 0.63 -2.28 -0.86
C 3.13 -0.49 -0.99
C 2.06 -1.44 1.73
H -2.22 1.40 -1.72
H -1.09 2.76 -1.56
H -2.82 3.03 -1.39
H -3.50 0.89 1.99
H -3.68 0.42 0.29
H -4.31 1.98 0.86
H 1.22 -3.19 -0.98
H 0.32 -1.97 -1.86
H -0.26 -2.53 -0.28
H 3.65 0.34 -0.53
H 2.86 -0.19 -2.00
H 3.82 -1.34 -1.06
H 2.70 -2.33 1.73
H 2.61 -0.65 2.24
H 1.17 -1.67 2.31

Rotational constants (GHz): 1.468, 0.470, 0.423

## CP(C)C(=O)C(=O)c1ccc([N+](=O)[O-])cc1, C10H10NO4P

26
CP(C)C(=O)C(=O)c1ccc([N+](=O)[O-])cc1 C10H10NO4P
C 0.07 1.72 -3.03
P 1.73 0.96 -2.84
C 2.73 2.39 -2.28
C 1.54 0.17 -1.17
O 2.38 0.24 -0.30
C 0.32 -0.75 -1.01
O -0.11 -1.29 -2.01
C -0.30 -0.97 0.33
C -1.29 -1.95 0.42
C -1.93 -2.19 1.63
C -1.57 -1.42 2.72
N -2.25 -1.65 4.01
O -3.10 -2.53 4.04
O -1.92 -0.96 4.96
C -0.60 -0.43 2.66
C 0.04 -0.21 1.45
H -0.24 2.28 -2.15
H -0.66 0.95 -3.25
H 0.11 2.40 -3.87
H 2.89 3.05 -3.13
H 2.24 2.94 -1.48
H 3.69 2.03 -1.93
H -1.54 -2.52 -0.46
H -2.69 -2.94 1.73
H -0.36 0.14 3.54
H 0.82 0.54 1.39

Rotational constants (GHz): 1.361, 0.196, 0.183

## CP(C)C(=O)C(=O)c1cccs1, C8H9O2PS

21
CP(C)C(=O)C(=O)c1cccs1 C8H9O2PS
C 0.62 -1.53 -2.30
P 0.27 -2.44 -0.74
C 1.97 -2.82 -0.16
C -0.03 -1.02 0.41
O 0.52 -0.91 1.49
C -1.15 -0.06 -0.03
O -1.94 -0.46 -0.87
C -1.23 1.27 0.55
C -0.41 1.90 1.47
C -0.83 3.22 1.74
C -1.95 3.57 1.03
S -2.50 2.31 0.02
H -0.31 -1.16 -2.71
H 1.06 -2.24 -3.00
H 1.33 -0.71 -2.15
H 2.39 -3.60 -0.79
H 1.93 -3.19 0.86
H 2.62 -1.94 -0.19
H 0.43 1.41 1.92
H -0.33 3.88 2.43
H -2.47 4.51 1.05

Rotational constants (GHz): 1.728, 0.396, 0.347

## CP(C)C(=O)C=O, C4H7O2P

14
CP(C)C(=O)C=O C4H7O2P
C -1.59 0.64 -1.01
P -0.74 -0.65 -0.02
C -0.44 0.25 1.55
C 0.92 -0.49 -0.82
O 1.10 -0.05 -1.94
C 2.13 -1.07 -0.08
O 2.04 -1.64 0.97
H -1.66 0.31 -2.05
H -1.06 1.59 -0.99
H -2.60 0.77 -0.62
H -1.40 0.42 2.03
H 0.05 1.21 1.40
H 0.17 -0.37 2.21
H 3.08 -0.92 -0.62

Rotational constants (GHz): 3.084, 1.873, 1.302

## CS(=O)(=O)C(=O)C(=O)C1CCC1, C7H10O4S

22
CS(=O)(=O)C(=O)C(=O)C1CCC1 C7H10O4S
C 0.78 -3.13 2.23
S -0.03 -2.74 0.71
O -1.35 -3.28 0.75
O 0.86 -3.01 -0.37
C -0.15 -0.91 0.85
O 0.22 -0.34 1.84
C -0.74 -0.19 -0.38
O -1.22 -0.85 -1.26
C -0.60 1.30 -0.37
C -1.08 2.07 -1.61
C 0.20 2.94 -1.50
C 0.84 1.84 -0.63
H 0.89 -4.21 2.21
H 0.17 -2.82 3.06
H 1.76 -2.65 2.25
H -0.99 1.69 0.57
H -1.07 1.43 -2.48
H -2.04 2.57 -1.54
H 0.71 3.19 -2.43
H 0.02 3.84 -0.93
H 1.42 1.13 -1.22
H 1.41 2.14 0.25

Rotational constants (GHz): 1.950, 0.467, 0.431

## CS(=O)(=O)C(=O)C(=O)CF, C4H5FO4S

15
CS(=O)(=O)C(=O)C(=O)CF C4H5FO4S
C -0.61 -1.03 2.25
S -0.77 -0.33 0.65
O -1.19 -1.34 -0.28
O -1.49 0.91 0.73
C 0.95 0.09 0.21
O 1.84 -0.15 0.97
C 1.21 0.77 -1.17
O 2.30 1.24 -1.36
C 0.08 0.80 -2.18
F 0.49 1.45 -3.30
H -1.63 -1.29 2.55
H -0.18 -0.29 2.92
H 0.01 -1.92 2.19
H -0.22 -0.22 -2.42
H -0.78 1.31 -1.74

Rotational constants (GHz): 1.990, 0.820, 0.662